Calculated bonds broken and formed (gas phase, 298.15 K, bond dissociation enthalpies in kJ/mol, machine-learned potential, ±3 kJ/mol):

O=C(CC(F)(F)F)N=Cc1ccncc1 + Br -> Brc1ccncc1 + C=NC(=O)CC(F)(F)F
Broken: C-C in O=C(CC(F)(F)F)N=Cc1ccncc1 448, Br-H in Br 365
Formed: C-Br in Brc1ccncc1 339, C-H in C=NC(=O)CC(F)(F)F 414
ΔH = 813 - 753 = 60 kJ/mol